Calculated tautomers (gas phase, 298.15 K, ±0.03 eV)

tautomer A: tautomer B, ΔH (A to B) (eV), ΔG (A to B) (eV), B at equilibrium (%)
- COC(=O)CC(N)(O)S: COC(O)=CC(N)(O)S, 1.064, 1.055, <1
- COc1ccc(C(N)(O)CC(N)=O)cc1: COc1ccc(C(N)(O)C=C(N)O)cc1, 0.954, 0.964, <1
- COc1ccc(C(N)(O)CC(N)=O)cc1: COc1ccc(C(N)(O)CC(=N)O)cc1, 0.631, 0.652, <1
- Cc1ccc(C(N)(O)CC(N)=O)cc1: Cc1ccc(C(N)(O)CC(=N)O)cc1, 0.608, 0.628, <1
- Cc1ccc(C(N)(O)CC(N)=O)cc1: Cc1ccc(C(N)(O)C=C(N)O)cc1, 0.953, 0.964, <1
- N#CCC(N)(O)CC(=O)O: N#CCC(N)(O)C=C(O)O, 0.904, 0.909, <1